Geometry, calculated (gas phase, Å, at the energy minimum):

CC[C@H](Cl)CC(C)C, C7H15Cl:

23
CC[C@H](Cl)CC(C)C
C 1.45 0.88 -0.15
H 3.00 -0.21 -1.19
H 2.19 -0.58 1.27
H -3.91 -1.85 0.13
Cl -1.63 1.63 0.34
H 0.67 -1.03 -0.72
H 2.31 1.12 -2.13
C -0.94 -0.03 0.20
C 1.90 0.48 1.25
H -0.70 -0.32 1.23
H 0.03 0.31 -1.66
H -3.75 -0.17 0.64
C -3.22 -1.12 0.54
H -2.94 -1.45 1.54
C 2.62 0.81 -1.13
H 2.77 1.06 1.56
H -1.52 -1.95 -0.47
H 1.12 0.63 1.99
H 3.43 1.46 -0.80
C -2.00 -0.97 -0.35
H -2.29 -0.63 -1.34
H 1.09 1.91 -0.11
C 0.31 0.00 -0.65

Rotational constants (GHz): 2.684, 0.873, 0.790

CC[C@H](Cl)CCc1ccccc1, C11H15Cl:

27
CC[C@H](Cl)CCc1ccccc1
H 2.53 0.31 0.43
C -1.78 1.36 -1.70
C 1.18 -0.94 3.28
H -0.42 -2.75 0.90
H -1.89 2.97 -0.26
Cl 0.91 1.66 -2.04
H -1.87 1.22 -2.78
H -0.31 0.96 -0.18
H -2.96 3.17 -1.65
H 0.92 -2.42 -1.28
H -0.30 -2.49 3.35
C -0.45 0.78 -1.24
C 1.98 -0.16 2.45
C -1.97 2.82 -1.34
C 0.93 -1.37 -1.00
H -2.56 0.76 -1.23
H 1.23 -0.82 4.35
C 1.05 -1.24 0.49
C 0.25 -2.02 1.34
C 1.91 -0.31 1.07
H -0.40 -0.85 -2.62
H 2.66 0.57 2.88
H -1.23 3.45 -1.82
C -0.34 -0.70 -1.54
C 0.32 -1.87 2.72
H 1.80 -0.92 -1.48
H -1.21 -1.19 -1.10

Rotational constants (GHz): 1.343, 0.436, 0.431

CC[C@H](Cl)COc1ccccc1, C10H13ClO:

25
CC[C@H](Cl)COc1ccccc1
H -2.27 -0.29 1.94
C 2.28 2.51 -1.33
H 1.86 1.64 0.58
C 2.07 2.48 -2.70
H 2.94 3.26 -0.91
H -2.74 -2.50 3.01
H -0.16 -2.37 1.27
H -2.51 -3.31 1.46
C 1.22 1.50 -3.23
C -1.97 -1.21 1.45
C 1.67 1.59 -0.48
H 1.42 -0.46 1.36
O 0.18 -0.32 -0.29
H -3.87 -2.21 1.68
H 0.04 0.66 1.53
H -2.10 -1.06 0.38
C 0.61 0.58 -2.40
H 2.55 3.19 -3.35
C 0.83 0.63 -1.02
H -0.05 -0.18 -2.79
C 0.37 -0.30 1.11
Cl -0.12 -1.50 3.43
C -0.48 -1.42 1.68
H 1.04 1.46 -4.29
C -2.82 -2.38 1.93

Rotational constants (GHz): 2.017, 0.335, 0.296

CC[C@H](Cl)Cc1ccco1, C8H11ClO:

21
CC[C@H](Cl)Cc1ccco1
C 2.03 2.33 0.78
H -2.91 -0.79 0.89
H 0.63 -0.16 -2.38
H 2.84 0.23 0.65
C -0.85 -1.34 0.53
H 1.33 -1.22 -1.17
H -0.43 -0.55 1.16
H 2.67 2.85 1.47
H -0.21 -2.21 0.62
H -1.47 -0.02 -1.06
C -2.27 -1.66 0.98
H 0.51 3.83 0.12
H -2.28 -1.98 2.02
C 1.10 0.77 -0.53
C -0.77 -0.84 -0.90
H -2.70 -2.46 0.37
Cl -1.30 -2.13 -2.04
C 2.12 0.97 0.35
C 0.96 2.86 0.13
O 0.38 1.92 -0.67
C 0.63 -0.40 -1.31

Rotational constants (GHz): 2.242, 0.596, 0.539